**Electron affinities of radicals (computed, isolated molecules, 298.15 K, ±1.8 kJ/mol)**

radical	anion	electron affinity (kJ/mol)
[NH]CC=NO	[NH-]CC=NO	108.4
[O]N=CC1CC1	[O-]N=CC1CC1	138.3
[O]N=CC1CCC1	[O-]N=CC1CCC1	142.1
NCC=N[O]	NCC=N[O-]	160.4
COCC=N[O]	COCC=N[O-]	166.3
CP(C)C=N[O]	CP(C)C=N[O-]	167.3
[O]N=CCCO	[O-]N=CCCO	204.3
[O]CCC=NO	[O-]CCC=NO	208.6
N#CCC=N[O]	N#CCC=N[O-]	213.0
COC(=O)C=N[O]	COC(=O)C=N[O-]	214.1
N#C[CH]C=NO	N#C[CH-]C=NO	217.8
O=C(O)[CH]C=NO	O=C(O)[CH-]C=NO	220.4
[O]C=NO	[O-]C=NO	239.8
N#CC=N[O]	N#CC=N[O-]	256.0
[O]C(=O)CC=NO	O=C([O-])CC=NO	358.1